Computed proton affinities of CS(=O)C(C=O)CCO (gas phase, 298.15 K, from a machine-learned potential, ±2 kJ/mol)

ion formed: atom, proton affinity (kJ/mol)
CS(=[OH+])C(C=O)CCO: O, 919